Geometry (computed, gas phase, Å, at the energy minimum)

C[Si](C)(C)C(F)(F)c1ccncn1, C8H12F2N2Si:

25
C[Si](C)(C)C(F)(F)c1ccncn1
H -2.468 0.689 0.127
N 2.195 1.975 2.516
H -1.574 -0.043 1.464
Si -0.835 -0.968 -0.710
F 1.488 -0.061 -1.814
H 1.389 3.814 2.067
C -2.049 -0.245 0.503
C 0.018 -2.476 -0.045
C -1.616 -1.294 -2.366
H 0.491 -2.268 0.913
N 1.774 0.194 0.986
H -0.870 -1.638 -3.083
C 0.897 2.366 0.550
H 2.870 0.042 2.717
H 0.329 3.035 -0.076
H 0.791 -2.816 -0.734
H -0.701 -3.287 0.088
C 0.474 0.418 -1.023
C 1.081 1.034 0.212
H -2.379 -2.069 -2.278
H -2.876 -0.934 0.680
H -2.085 -0.397 -2.768
F -0.128 1.424 -1.751
C 1.486 2.789 1.733
C 2.299 0.716 2.092

Rotational constants (GHz): 1.211, 0.498, 0.465

C#CC/N=C/C=C\Cc1ccccc1, C13H13N:

27
C#CC/N=C/C=C\Cc1ccccc1
H -0.099 -0.750 1.170
H 2.967 1.295 -0.349
H 0.877 4.088 2.443
C -0.277 -1.624 -0.781
H -3.019 3.517 0.915
H -0.613 0.443 -1.217
H -1.099 -4.865 -1.370
C 0.086 -0.344 -1.499
C 0.645 4.065 1.378
C -0.940 -3.980 0.577
C -0.796 3.863 1.202
C -0.884 -3.966 -0.810
H 0.921 5.045 0.985
H -1.198 -4.889 1.102
H -0.024 -0.498 -2.574
H -0.701 -2.819 2.369
H -0.047 2.009 -0.010
C 1.032 2.119 0.105
N 1.537 3.088 0.765
C -0.661 -2.816 1.289
C -0.555 -2.793 -1.484
C -0.328 -1.650 0.613
C 1.501 0.061 -1.205
H -0.518 -2.785 -2.566
H 2.259 -0.615 -1.584
C 1.909 1.129 -0.505
C -1.976 3.671 1.042

Rotational constants (GHz): 1.317, 0.301, 0.275

C1=C(c2ccco2)C[C@H]1c1ccccc1, C14H12O:

27
C1=C(c2ccco2)C[C@H]1c1ccccc1
H 0.735 -0.965 -1.159
C 0.853 -1.900 2.767
C 1.327 3.975 -2.540
C 1.832 2.900 -3.197
H 0.993 -0.260 1.391
C 0.434 2.098 -1.716
H -0.182 4.008 -0.871
H -2.430 -2.782 0.946
H 2.541 2.790 -3.996
C 0.415 3.455 -1.575
C -0.771 -1.429 1.034
H 1.573 5.005 -2.724
H 1.774 -1.649 3.274
C 0.415 -1.120 1.705
C 0.109 -3.002 3.180
H -1.527 1.617 0.670
C -1.226 -0.600 -0.133
H -2.216 -0.930 -0.453
C -1.508 -2.533 1.456
H -0.613 -0.777 -2.305
H 0.450 -3.608 4.007
C -0.220 -0.474 -1.335
H -1.659 -4.169 2.837
O 1.302 1.749 -2.712
C -1.091 0.906 -0.017
C -0.240 1.013 -1.056
C -1.073 -3.316 2.522

Rotational constants (GHz): 2.053, 0.257, 0.249

c1cncc(C[C@H]2CCO[C@H](SCC3CCCCC3)C2)c1, C18H27NOS:

48
c1cncc(C[C@H]2CCO[C@H](SCC3CCCCC3)C2)c1
S 1.675 0.194 0.800
H 0.524 -1.346 2.189
N -2.732 3.105 -3.998
H 0.752 2.877 0.346
C -0.206 2.721 -0.158
H -4.734 3.537 -4.180
H -0.740 2.787 -3.618
H 0.662 1.319 -1.573
C -3.965 4.290 -2.317
C -1.654 3.215 -3.221
H 1.204 -4.676 -1.287
H -1.304 3.608 1.487
C 1.303 -3.020 0.093
H 2.138 -0.989 2.788
H -0.346 4.820 -0.592
H 1.357 -2.263 -0.691
C 2.608 -4.970 1.862
C -0.032 0.217 0.139
H -2.869 4.902 -0.571
H 2.188 -6.367 0.266
C -1.051 1.511 1.850
C -1.633 3.835 -1.971
C 1.798 -5.424 0.652
O -1.017 0.275 1.144
H 0.249 -3.119 0.381
H -1.856 1.405 2.573
H 3.136 -2.391 0.991
H -0.203 -0.736 -0.356
C 2.095 -3.634 2.391
H 0.765 -5.609 0.963
C -0.161 1.364 -0.857
C 1.809 -4.358 -0.437
C -1.293 2.679 0.911
H -0.108 1.648 2.388
C -0.374 3.882 -1.151
H 1.070 -3.761 2.756
H -4.908 4.713 -2.000
C -3.868 3.635 -3.539
C 1.571 -1.248 1.893
H -1.092 1.210 -1.408
C 2.099 -2.554 1.309
H 0.487 3.886 -1.822
H 3.657 -4.862 1.571
H -2.273 2.562 0.444
C -2.830 4.391 -1.525
H 2.832 -4.232 -0.806
H 2.696 -3.306 3.242
H 2.573 -5.724 2.649

Rotational constants (GHz): 0.665, 0.107, 0.100

O=C(C[C@H]1NC[C@H]2NCN[C@H]2N1)c1ccccc1, C13H18N4O:

36
O=C(C[C@H]1NC[C@H]2NCN[C@H]2N1)c1ccccc1
H 2.948 2.720 1.466
H 3.521 -1.349 4.212
N -0.335 -1.790 -1.691
C -1.748 -1.996 -1.384
C 4.026 0.725 3.992
H 0.821 -0.105 -2.060
H -3.844 -0.834 -0.527
O 1.494 1.696 -0.191
C 0.959 -0.616 0.012
C 0.154 -0.476 -1.271
H -2.741 -1.298 -3.159
H 2.131 -1.417 2.183
C -4.254 0.577 -1.909
N -3.943 -0.802 -1.537
H 0.302 -0.977 0.807
H 4.637 0.751 4.883
H -2.910 1.620 -0.819
H -4.582 0.582 -2.949
C -1.942 0.420 -2.094
H -0.199 -1.895 -2.686
C 1.620 0.669 0.453
N -3.021 1.367 -1.796
H -1.887 -1.884 -0.307
N -0.957 0.446 -1.029
H -5.044 0.995 -1.291
H 1.728 -1.377 -0.134
H 4.355 2.793 3.514
C 2.452 0.656 1.693
H -0.567 1.375 -0.928
H -1.504 0.660 -3.071
C 3.867 1.875 3.222
H -2.021 -3.017 -1.646
C -2.614 -0.986 -2.119
C 3.085 1.840 2.078
C 3.398 -0.457 3.615
C 2.614 -0.493 2.468

Rotational constants (GHz): 1.132, 0.177, 0.167